Conformers, calculated (isolated molecules, atoms numbered as in the SMILES, hydrogens last, ±0.004 eV):

BrCONc1nnsn1

{"conformer": "1", "shape": "Br1-C2-O3-N4 -75°; C2-O3-N4-C5 -116°; O3-N4-C5-N6 -149°", "relative_energy_ev": 0.000}
{"conformer": "2", "shape": "Br1-C2-O3-N4 74°; C2-O3-N4-C5 119°; O3-N4-C5-N6 -46°", "relative_energy_ev": 0.011}
{"conformer": "3", "shape": "Br1-C2-O3-N4 73°; C2-O3-N4-C5 -130°; O3-N4-C5-N6 38°", "relative_energy_ev": 0.105}
{"conformer": "4", "shape": "Br1-C2-O3-N4 -173°; C2-O3-N4-C5 -103°; O3-N4-C5-N6 -148°", "relative_energy_ev": 0.143}

12
BrCONc1nnsn1 conformer 1, 0.000 eV
Br -0.4311 -0.4153 3.4373
C -0.9211 -0.9642 1.6263
O 0.1761 -1.0399 0.7813
N 0.5958 0.2599 0.4323
C 0.4563 0.4873 -0.9277
N 1.3477 1.3404 -1.5266
N 1.0333 1.5259 -2.7675
S -0.3152 0.6438 -3.1255
N -0.5264 0.0033 -1.6516
H -1.3168 -1.9687 1.7049
H -1.6535 -0.2431 1.2815
H 1.5548 0.3707 0.7354

12
BrCONc1nnsn1 conformer 2, 0.011 eV
Br -1.7825 -2.2131 -2.0145
C -0.1934 -1.1070 -1.7366
O -0.5003 0.1186 -1.1665
N -0.8078 -0.0619 0.2048
C 0.0848 0.6455 0.9995
N 1.4281 0.5809 0.7360
N 2.0968 1.2205 1.6388
S 1.0540 1.8411 2.7618
N -0.3080 1.3045 2.0671
H 0.2102 -0.8964 -2.7187
H 0.4758 -1.6905 -1.1152
H -1.7578 0.2577 0.3436

12
BrCONc1nnsn1 conformer 3, 0.105 eV
Br -1.9897 -1.0055 1.6592
C -0.6230 0.3194 2.0659
O 0.4513 0.2995 1.1828
N 0.0525 0.8452 -0.0609
C 0.3960 0.0052 -1.1155
N 0.2968 -1.3550 -0.9999
N 0.5735 -1.9231 -2.1288
S 0.9244 -0.7692 -3.2590
N 0.7441 0.5083 -2.2806
H -1.1324 1.2773 2.0640
H -0.2165 0.0616 3.0357
H 0.5230 1.7364 -0.1627

12
BrCONc1nnsn1 conformer 4, 0.143 eV
Br 0.0679 0.8495 3.5928
C 0.2388 1.0603 1.6950
O 0.6650 -0.1937 1.1970
N 0.9470 -0.0175 -0.1772
C -0.0628 -0.5145 -0.9881
N 0.2875 -1.0257 -2.2110
N -0.7672 -1.3577 -2.8827
S -2.1113 -1.0364 -1.9807
N -1.3387 -0.4409 -0.6860
H -0.7387 1.3238 1.3019
H 0.9825 1.8269 1.5023
H 1.8300 -0.4741 -0.3633

BrCOc1nnnn1C#Cc1cccc2c1CCCC2

{"conformer": "1", "shape": "Br1-C2-O3-C4 -81°; C2-O3-C4-N5 -11°", "relative_energy_ev": 0.000}
{"conformer": "2", "shape": "Br1-C2-O3-C4 -80°; C2-O3-C4-N5 -11°", "relative_energy_ev": 0.007}
{"conformer": "3", "shape": "Br1-C2-O3-C4 80°; C2-O3-C4-N5 12°", "relative_energy_ev": 0.016}
{"conformer": "4", "shape": "Br1-C2-O3-C4 81°; C2-O3-C4-N5 11°", "relative_energy_ev": 0.019}
{"conformer": "5", "shape": "Br1-C2-O3-C4 -180°; C2-O3-C4-N5 0°", "relative_energy_ev": 0.061}

BrCS[C@H]1CCCCC[C@H]1O[C@H]1CCC[C@H]2CCO[C@@H]2O1

{"conformer": "1", "shape": "Br1-C2-S3-C4 -69°; C2-S3-C4-C5 159°; C9-C10-O11-C12 -110°; C10-O11-C12-C13 170°", "relative_energy_ev": 0.000}
{"conformer": "2", "shape": "Br1-C2-S3-C4 -61°; C2-S3-C4-C5 163°; C9-C10-O11-C12 -85°; C10-O11-C12-C13 169°", "relative_energy_ev": 0.024}
{"conformer": "3", "shape": "Br1-C2-S3-C4 69°; C2-S3-C4-C5 79°; C9-C10-O11-C12 -63°; C10-O11-C12-C13 -176°", "relative_energy_ev": 0.060}
{"conformer": "4", "shape": "Br1-C2-S3-C4 -76°; C2-S3-C4-C5 91°; C9-C10-O11-C12 -161°; C10-O11-C12-C13 147°", "relative_energy_ev": 0.068}
{"conformer": "5", "shape": "Br1-C2-S3-C4 110°; C2-S3-C4-C5 164°; C9-C10-O11-C12 -78°; C10-O11-C12-C13 168°", "relative_energy_ev": 0.165}

BrCS[C@H]1CCCCC[C@H]1O[C@@H]1CCC[C@H]2CCO[C@@H]2O1

{"conformer": "1", "shape": "Br1-C2-S3-C4 -68°; C2-S3-C4-C5 159°; C9-C10-O11-C12 -94°; C10-O11-C12-C13 -159°", "relative_energy_ev": 0.000}
{"conformer": "2", "shape": "Br1-C2-S3-C4 69°; C2-S3-C4-C5 86°; C9-C10-O11-C12 -153°; C10-O11-C12-C13 -168°", "relative_energy_ev": 0.035}
{"conformer": "3", "shape": "Br1-C2-S3-C4 93°; C2-S3-C4-C5 166°; C9-C10-O11-C12 -101°; C10-O11-C12-C13 -165°", "relative_energy_ev": 0.096}
{"conformer": "4", "shape": "Br1-C2-S3-C4 -96°; C2-S3-C4-C5 -73°; C9-C10-O11-C12 -75°; C10-O11-C12-C13 -160°", "relative_energy_ev": 0.121}
{"conformer": "5", "shape": "Br1-C2-S3-C4 69°; C2-S3-C4-C5 75°; C9-C10-O11-C12 -104°; C10-O11-C12-C13 -172°", "relative_energy_ev": 0.121}

BrCS[C@H]1CCCCC[C@H]1O[C@@H]1CCC[C@@H]2CCO[C@H]2O1

{"conformer": "1", "shape": "Br1-C2-S3-C4 69°; C2-S3-C4-C5 79°; C9-C10-O11-C12 -100°; C10-O11-C12-C13 -171°", "relative_energy_ev": 0.000}
{"conformer": "2", "shape": "Br1-C2-S3-C4 88°; C2-S3-C4-C5 159°; C9-C10-O11-C12 -107°; C10-O11-C12-C13 -169°", "relative_energy_ev": 0.036}
{"conformer": "3", "shape": "Br1-C2-S3-C4 -66°; C2-S3-C4-C5 164°; C9-C10-O11-C12 -153°; C10-O11-C12-C13 -175°", "relative_energy_ev": 0.050}
{"conformer": "4", "shape": "Br1-C2-S3-C4 -76°; C2-S3-C4-C5 98°; C9-C10-O11-C12 72°; C10-O11-C12-C13 -155°", "relative_energy_ev": 0.058}
{"conformer": "5", "shape": "Br1-C2-S3-C4 -80°; C2-S3-C4-C5 86°; C9-C10-O11-C12 -143°; C10-O11-C12-C13 -170°", "relative_energy_ev": 0.085}

BrCc1nc[nH]n1

{"conformer": "1", "shape": "Br1-C2-C3-N4 -80°", "relative_energy_ev": 0.000}
{"conformer": "2", "shape": "Br1-C2-C3-N4 0°", "relative_energy_ev": 0.143}

11
BrCc1nc[nH]n1 conformer 1, 0.000 eV
Br -0.0662 -0.3069 3.0297
C 0.6851 -0.9777 1.3579
C 0.1616 -0.2191 0.2042
N -1.0607 -0.4535 -0.3524
C -1.1130 0.4366 -1.3187
N 0.0178 1.1617 -1.3397
N 0.8558 0.7521 -0.3651
H 0.3976 -2.0206 1.3052
H 1.7588 -0.8663 1.4428
H -1.9235 0.5856 -2.0099
H 0.2866 1.9081 -1.9540

11
BrCc1nc[nH]n1 conformer 2, 0.143 eV
Br -2.9758 0.5898 0.6813
C -1.2667 -0.0581 1.2956
C -0.2109 -0.0184 0.2387
N -0.3762 0.4253 -1.0349
C 0.8227 0.2618 -1.5569
N 1.6573 -0.2521 -0.6419
N 1.0099 -0.4418 0.5276
H -0.9837 0.5616 2.1397
H -1.4243 -1.0750 1.6389
H 1.1190 0.4966 -2.5639
H 2.6287 -0.4898 -0.7242